Conformers (calculated, gas phase, atoms numbered as in the SMILES, hydrogens last, ±0.4 kJ/mol)

**FC(F)[C@H]1CCCO[C@H]2CCC[C@@H](Cl)[C@@]21F**

conformer: shape | ΔE (kJ/mol)
1: F1-C2-C4-C5 72°; O8 on C9 equatorial; Cl14 on C13 equatorial; F16 on C15 axial; C4 on C15 equatorial | 0.0
2: F1-C2-C4-C5 -55°; O8 on C9 equatorial; Cl14 on C13 equatorial; F16 on C15 axial; C4 on C15 equatorial | 8.2
3: F1-C2-C4-C5 56°; O8 on C9 equatorial; Cl14 on C13 equatorial; F16 on C15 axial; C4 on C15 equatorial | 11.9
4: F1-C2-C4-C5 151°; O8 on C9 equatorial; Cl14 on C13 equatorial; F16 on C15 axial; C4 on C15 equatorial | 19.1
5: F1-C2-C4-C5 -49° | 25.6

**CS(=O)(=O)CCCCCc1ccccc1**

1: C1-S2-C5-C6 180°; S2-C5-C6-C7 177°; C5-C6-C7-C8 -180°; C6-C7-C8-C9 63°; C7-C8-C9-C10 56° | 0.0
2: C1-S2-C5-C6 67°; S2-C5-C6-C7 180°; C5-C6-C7-C8 177°; C6-C7-C8-C9 -89°; C7-C8-C9-C10 59° | 0.4
3: C1-S2-C5-C6 -65°; S2-C5-C6-C7 -170°; C5-C6-C7-C8 178°; C6-C7-C8-C9 -62°; C7-C8-C9-C10 -57° | 0.8
4: C1-S2-C5-C6 -180°; S2-C5-C6-C7 -180°; C5-C6-C7-C8 178°; C6-C7-C8-C9 180°; C7-C8-C9-C10 61° | 0.9
5: C1-S2-C5-C6 -66°; S2-C5-C6-C7 -175°; C5-C6-C7-C8 -179°; C6-C7-C8-C9 63°; C7-C8-C9-C10 55° | 1.8

**CC/N=C(/C[S@](C)=O)OC**

1: C1-C2-N3-C4 -86°; N3-C4-C5-S6 -96°; C4-C5-S6-C7 51°; N3-C4-O9-C10 -171° | 0.0
2: C1-C2-N3-C4 -178°; N3-C4-C5-S6 -93°; C4-C5-S6-C7 54°; N3-C4-O9-C10 -179° | 0.1
3: C1-C2-N3-C4 -180°; N3-C4-C5-S6 -92°; C4-C5-S6-C7 60°; N3-C4-O9-C10 -180° | 0.1
4: C1-C2-N3-C4 179°; N3-C4-C5-S6 96°; C4-C5-S6-C7 -78°; N3-C4-O9-C10 177° | 4.5

**CC/N=C(\C[S@](C)=O)OC**

1: C1-C2-N3-C4 -124°; N3-C4-C5-S6 83°; C4-C5-S6-C7 49°; N3-C4-O9-C10 -1° | 0.0
2: C1-C2-N3-C4 -103°; N3-C4-C5-S6 -79°; C4-C5-S6-C7 -66°; N3-C4-O9-C10 -1° | 3.3
3: C1-C2-N3-C4 -179°; N3-C4-C5-S6 88°; C4-C5-S6-C7 56°; N3-C4-O9-C10 -1° | 3.6
4: C1-C2-N3-C4 -97°; N3-C4-C5-S6 -94°; C4-C5-S6-C7 -175°; N3-C4-O9-C10 3° | 6.0

**CP(C)NC(=S)NO**

1: C1-P2-N4-C5 -122°; P2-N4-C5-S6 -178°; N4-C5-N7-O8 -172°; C5-N7-O8-H17 -6° | 0.0
2: C1-P2-N4-C5 -84°; P2-N4-C5-S6 5°; N4-C5-N7-O8 25°; C5-N7-O8-H17 -127° | 3.2
3: C1-P2-N4-C5 -175°; P2-N4-C5-S6 -3°; N4-C5-N7-O8 -173°; C5-N7-O8-H17 1° | 12.7
4: C1-P2-N4-C5 43°; P2-N4-C5-S6 -158°; N4-C5-N7-O8 172°; C5-N7-O8-H17 1° | 13.4
5: C1-P2-N4-C5 -89°; P2-N4-C5-S6 8°; N4-C5-N7-O8 -169°; C5-N7-O8-H17 -4° | 14.5

**CS(=O)(=O)NC(=S)NBr**

1: C1-S2-N5-C6 -66°; S2-N5-C6-S7 158°; N5-C6-N8-Br9 -172°; hydrogen bond N8-H···O3 1.96 Å | 0.0
2: C1-S2-N5-C6 -71°; S2-N5-C6-S7 12°; N5-C6-N8-Br9 31° | 6.1
3: C1-S2-N5-C6 -49°; S2-N5-C6-S7 123°; N5-C6-N8-Br9 -48° | 22.0
4: C1-S2-N5-C6 -123°; S2-N5-C6-S7 -132°; N5-C6-N8-Br9 40° | 23.5